**Geometry (computed, isolated molecules, Å, at the energy minimum)**

26
C11H13NO
H -2.902 1.453 -0.286
C 2.657 -1.273 1.707
H 1.851 -2.006 -0.681
C 1.123 0.453 3.102
H 3.912 -1.154 3.442
C 0.689 0.056 1.844
N 2.254 0.038 3.680
H 0.524 1.145 3.681
C 1.472 -0.838 1.104
C -3.147 0.560 -0.859
H -3.926 0.811 -1.576
O -0.945 -0.244 -0.577
H 0.423 1.562 -1.596
H 0.050 2.489 -3.153
C -1.910 0.067 -1.583
C 2.997 -0.817 2.971
C -1.394 1.089 -2.553
H -0.241 0.433 1.450
H -3.521 -0.206 -0.183
H -0.039 -1.470 -1.972
C 1.140 -1.327 -0.229
C -0.245 1.747 -2.426
C 0.066 -1.044 -0.981
H 3.309 -1.964 1.191
H -2.149 -0.855 -2.125
H -2.049 1.294 -3.393

Structure: C=C[C@H](C)O/C=C\c1ccncc1